**Electron affinities of radicals (calculated, isolated molecules, 298.15 K, ±2 kJ/mol)**

radical,anion,electron affinity (kJ/mol)
COC(=O)[C]1CCC(=O)C(C(C)=O)C1,COC(=O)[C-]1CCC(=O)C(C(C)=O)C1,198.4
COC(=O)C1C[CH]C(=O)C(C(C)=O)C1,COC(=O)C1C[CH-]C(=O)C(C(C)=O)C1,214.7
[CH2]C(=O)C1CC(C(=O)OC)CCC1=O,[CH2-]C(=O)C1CC(C(=O)OC)CCC1=O,233.8
COC(=O)C1CCC(=O)[C](C(C)=O)C1,COC(=O)C1CCC(=O)[C-](C(C)=O)C1,270.7